## Bond lengths and angles, calculated (gas phase, atoms numbered as in the SMILES, hydrogens last)

### C=CC[C@@](N)(C#N)Cc1ccc(Cl)cc1

{"bond": "C1=C2", "length_angstrom": 1.332}
{"bond": "C2-C3", "length_angstrom": 1.496}
{"bond": "C3-C4", "length_angstrom": 1.542}
{"bond": "C4-N5", "length_angstrom": 1.457}
{"bond": "C4-C6", "length_angstrom": 1.485}
{"bond": "C6#N7", "length_angstrom": 1.157}
{"bond": "C4-C8", "length_angstrom": 1.540}
{"bond": "C8-C9", "length_angstrom": 1.503}
{"bond": "C9:C10", "length_angstrom": 1.396}
{"bond": "C10:C11", "length_angstrom": 1.389}
{"bond": "C11:C12", "length_angstrom": 1.388}
{"bond": "C12-Cl13", "length_angstrom": 1.731}
{"bond": "C12:C14", "length_angstrom": 1.388}
{"bond": "C14:C15", "length_angstrom": 1.390}
{"bond": "C15:C9", "length_angstrom": 1.395}
{"bond": "C1-H16", "length_angstrom": 1.082}
{"bond": "C1-H17", "length_angstrom": 1.080}
{"bond": "C2-H18", "length_angstrom": 1.083}
{"bond": "C3-H19", "length_angstrom": 1.091}
{"bond": "C3-H20", "length_angstrom": 1.094}
{"bond": "N5-H21", "length_angstrom": 1.012}
{"bond": "N5-H22", "length_angstrom": 1.013}
{"bond": "C8-H23", "length_angstrom": 1.091}
{"bond": "C8-H24", "length_angstrom": 1.089}
{"bond": "C10-H25", "length_angstrom": 1.082}
{"bond": "C11-H26", "length_angstrom": 1.080}
{"bond": "C14-H27", "length_angstrom": 1.080}
{"bond": "C15-H28", "length_angstrom": 1.082}

{"angle": "C1-C2-C3", "value_degrees": 123.4}
{"angle": "C2-C3-C4", "value_degrees": 113.3}
{"angle": "C3-C4-N5", "value_degrees": 109.2}
{"angle": "C3-C4-C6", "value_degrees": 107.0}
{"angle": "C3-C4-C8", "value_degrees": 110.6}
{"angle": "N5-C4-C6", "value_degrees": 111.9}
{"angle": "N5-C4-C8", "value_degrees": 109.3}
{"angle": "C6-C4-C8", "value_degrees": 108.8}
{"angle": "C4-C6-N7", "value_degrees": 178.9}
{"angle": "C4-C8-C9", "value_degrees": 113.7}
{"angle": "C8-C9-C10", "value_degrees": 121.0}
{"angle": "C8-C9-C15", "value_degrees": 120.5}
{"angle": "C10-C9-C15", "value_degrees": 118.5}
{"angle": "C9-C10-C11", "value_degrees": 121.0}

### C=CC[C@@](N)(C#N)[S@@](C)=O

{"bond": "C1=C2", "length_angstrom": 1.333}
{"bond": "C2-C3", "length_angstrom": 1.496}
{"bond": "C3-C4", "length_angstrom": 1.534}
{"bond": "C4-N5", "length_angstrom": 1.443}
{"bond": "C4-C6", "length_angstrom": 1.469}
{"bond": "C6#N7", "length_angstrom": 1.158}
{"bond": "C4-S8", "length_angstrom": 1.867}
{"bond": "S8-C9", "length_angstrom": 1.796}
{"bond": "S8=O10", "length_angstrom": 1.477}
{"bond": "C1-H11", "length_angstrom": 1.083}
{"bond": "C1-H12", "length_angstrom": 1.080}
{"bond": "C2-H13", "length_angstrom": 1.084}
{"bond": "C3-H14", "length_angstrom": 1.091}
{"bond": "C3-H15", "length_angstrom": 1.091}
{"bond": "N5-H16", "length_angstrom": 1.010}
{"bond": "N5-H17", "length_angstrom": 1.013}
{"bond": "C9-H18", "length_angstrom": 1.089}
{"bond": "C9-H19", "length_angstrom": 1.087}
{"bond": "C9-H20", "length_angstrom": 1.088}

{"angle": "C1-C2-C3", "value_degrees": 123.5}
{"angle": "C2-C3-C4", "value_degrees": 111.8}
{"angle": "C3-C4-N5", "value_degrees": 111.0}
{"angle": "C3-C4-C6", "value_degrees": 110.9}
{"angle": "C3-C4-S8", "value_degrees": 104.7}
{"angle": "N5-C4-C6", "value_degrees": 113.9}
{"angle": "N5-C4-S8", "value_degrees": 107.1}
{"angle": "C6-C4-S8", "value_degrees": 108.6}
{"angle": "C4-C6-N7", "value_degrees": 176.5}
{"angle": "C4-S8-C9", "value_degrees": 97.4}
{"angle": "C4-S8-O10", "value_degrees": 107.1}
{"angle": "C9-S8-O10", "value_degrees": 106.6}

### C=CC[C@@](N)(C#N)[S@](C)=O

{"bond": "C1=C2", "length_angstrom": 1.331}
{"bond": "C2-C3", "length_angstrom": 1.496}
{"bond": "C3-C4", "length_angstrom": 1.535}
{"bond": "C4-N5", "length_angstrom": 1.433}
{"bond": "C4-C6", "length_angstrom": 1.459}
{"bond": "C6#N7", "length_angstrom": 1.157}
{"bond": "C4-S8", "length_angstrom": 1.904}
{"bond": "S8-C9", "length_angstrom": 1.792}
{"bond": "S8=O10", "length_angstrom": 1.486}
{"bond": "C1-H11", "length_angstrom": 1.082}
{"bond": "C1-H12", "length_angstrom": 1.080}
{"bond": "C2-H13", "length_angstrom": 1.082}
{"bond": "C3-H14", "length_angstrom": 1.091}
{"bond": "C3-H15", "length_angstrom": 1.093}
{"bond": "N5-H16", "length_angstrom": 1.011}
{"bond": "N5-H17", "length_angstrom": 1.018}
{"bond": "C9-H18", "length_angstrom": 1.088}
{"bond": "C9-H19", "length_angstrom": 1.087}
{"bond": "C9-H20", "length_angstrom": 1.088}

{"angle": "C1-C2-C3", "value_degrees": 123.1}
{"angle": "C2-C3-C4", "value_degrees": 112.3}
{"angle": "C3-C4-N5", "value_degrees": 110.6}
{"angle": "C3-C4-C6", "value_degrees": 111.7}
{"angle": "C3-C4-S8", "value_degrees": 104.0}
{"angle": "N5-C4-C6", "value_degrees": 112.0}
{"angle": "N5-C4-S8", "value_degrees": 110.4}
{"angle": "C6-C4-S8", "value_degrees": 107.8}
{"angle": "C4-C6-N7", "value_degrees": 176.0}
{"angle": "C4-S8-C9", "value_degrees": 98.4}
{"angle": "C4-S8-O10", "value_degrees": 101.5}
{"angle": "C9-S8-O10", "value_degrees": 106.2}

### C=CC[C@@](N)(C#N)c1ccc(C#N)cc1

{"bond": "C1=C2", "length_angstrom": 1.331}
{"bond": "C2-C3", "length_angstrom": 1.495}
{"bond": "C3-C4", "length_angstrom": 1.547}
{"bond": "C4-N5", "length_angstrom": 1.460}
{"bond": "C4-C6", "length_angstrom": 1.483}
{"bond": "C6#N7", "length_angstrom": 1.157}
{"bond": "C4-C8", "length_angstrom": 1.521}
{"bond": "C8:C9", "length_angstrom": 1.392}
{"bond": "C9:C10", "length_angstrom": 1.389}
{"bond": "C10:C11", "length_angstrom": 1.393}
{"bond": "C11-C12", "length_angstrom": 1.435}
{"bond": "C12#N13", "length_angstrom": 1.158}
{"bond": "C11:C14", "length_angstrom": 1.397}
{"bond": "C14:C15", "length_angstrom": 1.385}
{"bond": "C15:C8", "length_angstrom": 1.396}
{"bond": "C1-H16", "length_angstrom": 1.080}
{"bond": "C1-H17", "length_angstrom": 1.082}
{"bond": "C2-H18", "length_angstrom": 1.084}
{"bond": "C3-H19", "length_angstrom": 1.090}
{"bond": "C3-H20", "length_angstrom": 1.094}
{"bond": "N5-H21", "length_angstrom": 1.012}
{"bond": "N5-H22", "length_angstrom": 1.013}
{"bond": "C9-H23", "length_angstrom": 1.081}
{"bond": "C10-H24", "length_angstrom": 1.080}
{"bond": "C14-H25", "length_angstrom": 1.080}
{"bond": "C15-H26", "length_angstrom": 1.080}

{"angle": "C1-C2-C3", "value_degrees": 123.4}
{"angle": "C2-C3-C4", "value_degrees": 113.8}
{"angle": "C3-C4-N5", "value_degrees": 107.5}
{"angle": "C3-C4-C6", "value_degrees": 108.2}
{"angle": "C3-C4-C8", "value_degrees": 110.1}
{"angle": "N5-C4-C6", "value_degrees": 111.4}
{"angle": "N5-C4-C8", "value_degrees": 109.4}
{"angle": "C6-C4-C8", "value_degrees": 110.3}
{"angle": "C4-C6-N7", "value_degrees": 177.6}
{"angle": "C4-C8-C9", "value_degrees": 122.1}
{"angle": "C4-C8-C15", "value_degrees": 118.3}
{"angle": "C9-C8-C15", "value_degrees": 119.5}
{"angle": "C8-C9-C10", "value_degrees": 120.4}
{"angle": "C9-C10-C11", "value_degrees": 119.8}

### C=CC[C@@](N)(C#N)c1ccc(N)cc1

{"bond": "C1=C2", "length_angstrom": 1.333}
{"bond": "C2-C3", "length_angstrom": 1.496}
{"bond": "C3-C4", "length_angstrom": 1.547}
{"bond": "C4-N5", "length_angstrom": 1.457}
{"bond": "C4-C6", "length_angstrom": 1.486}
{"bond": "C6#N7", "length_angstrom": 1.157}
{"bond": "C4-C8", "length_angstrom": 1.520}
{"bond": "C8:C9", "length_angstrom": 1.394}
{"bond": "C9:C10", "length_angstrom": 1.387}
{"bond": "C10:C11", "length_angstrom": 1.396}
{"bond": "C11-N12", "length_angstrom": 1.394}
{"bond": "C11:C13", "length_angstrom": 1.395}
{"bond": "C13:C14", "length_angstrom": 1.388}
{"bond": "C14:C8", "length_angstrom": 1.392}
{"bond": "C1-H15", "length_angstrom": 1.082}
{"bond": "C1-H16", "length_angstrom": 1.080}
{"bond": "C2-H17", "length_angstrom": 1.085}
{"bond": "C3-H18", "length_angstrom": 1.091}
{"bond": "C3-H19", "length_angstrom": 1.090}
{"bond": "N5-H20", "length_angstrom": 1.012}
{"bond": "N5-H21", "length_angstrom": 1.012}
{"bond": "C9-H22", "length_angstrom": 1.080}
{"bond": "C10-H23", "length_angstrom": 1.082}
{"bond": "N12-H24", "length_angstrom": 1.006}
{"bond": "N12-H25", "length_angstrom": 1.006}
{"bond": "C13-H26", "length_angstrom": 1.082}
{"bond": "C14-H27", "length_angstrom": 1.082}

{"angle": "C1-C2-C3", "value_degrees": 123.7}
{"angle": "C2-C3-C4", "value_degrees": 113.0}
{"angle": "C3-C4-N5", "value_degrees": 108.0}
{"angle": "C3-C4-C6", "value_degrees": 107.8}
{"angle": "C3-C4-C8", "value_degrees": 109.7}
{"angle": "N5-C4-C6", "value_degrees": 111.4}
{"angle": "N5-C4-C8", "value_degrees": 110.2}
{"angle": "C6-C4-C8", "value_degrees": 109.6}
{"angle": "C4-C6-N7", "value_degrees": 177.8}
{"angle": "C4-C8-C9", "value_degrees": 119.6}
{"angle": "C4-C8-C14", "value_degrees": 121.8}
{"angle": "C9-C8-C14", "value_degrees": 118.5}
{"angle": "C8-C9-C10", "value_degrees": 120.8}
{"angle": "C9-C10-C11", "value_degrees": 120.7}

### C=CC[C@@](N)(C#N)c1ccccc1

{"bond": "C1=C2", "length_angstrom": 1.333}
{"bond": "C2-C3", "length_angstrom": 1.496}
{"bond": "C3-C4", "length_angstrom": 1.547}
{"bond": "C4-N5", "length_angstrom": 1.456}
{"bond": "C4-C6", "length_angstrom": 1.485}
{"bond": "C6#N7", "length_angstrom": 1.157}
{"bond": "C4-C8", "length_angstrom": 1.523}
{"bond": "C8:C9", "length_angstrom": 1.394}
{"bond": "C9:C10", "length_angstrom": 1.390}
{"bond": "C10:C11", "length_angstrom": 1.390}
{"bond": "C11:C12", "length_angstrom": 1.390}
{"bond": "C12:C13", "length_angstrom": 1.391}
{"bond": "C13:C8", "length_angstrom": 1.393}
{"bond": "C1-H14", "length_angstrom": 1.082}
{"bond": "C1-H15", "length_angstrom": 1.080}
{"bond": "C2-H16", "length_angstrom": 1.085}
{"bond": "C3-H17", "length_angstrom": 1.090}
{"bond": "C3-H18", "length_angstrom": 1.091}
{"bond": "N5-H19", "length_angstrom": 1.013}
{"bond": "N5-H20", "length_angstrom": 1.012}
{"bond": "C9-H21", "length_angstrom": 1.080}
{"bond": "C10-H22", "length_angstrom": 1.081}
{"bond": "C11-H23", "length_angstrom": 1.081}
{"bond": "C12-H24", "length_angstrom": 1.081}
{"bond": "C13-H25", "length_angstrom": 1.082}

{"angle": "C1-C2-C3", "value_degrees": 123.7}
{"angle": "C2-C3-C4", "value_degrees": 112.9}
{"angle": "C3-C4-N5", "value_degrees": 108.1}
{"angle": "C3-C4-C6", "value_degrees": 108.1}
{"angle": "C3-C4-C8", "value_degrees": 109.2}
{"angle": "N5-C4-C6", "value_degrees": 111.4}
{"angle": "N5-C4-C8", "value_degrees": 110.4}
{"angle": "C6-C4-C8", "value_degrees": 109.7}
{"angle": "C4-C6-N7", "value_degrees": 177.8}
{"angle": "C4-C8-C9", "value_degrees": 119.3}
{"angle": "C4-C8-C13", "value_degrees": 121.2}
{"angle": "C9-C8-C13", "value_degrees": 119.4}
{"angle": "C8-C9-C10", "value_degrees": 120.2}
{"angle": "C9-C10-C11", "value_degrees": 120.3}